## Calculated tautomeric equilibria (gas phase, 298.15 K, machine-learned potential, ±0.02 eV)

tautomer A: tautomer B; ΔH (A to B) (eV); ΔG (A to B) (eV); B at equilibrium (%)
CS(=O)(=O)COC(O)=NCC1CC1: CS(=O)(=O)COC(=O)NCC1CC1; -0.870; -0.870; >99